# Conformers (calculated, gas phase, atoms numbered as in the SMILES, hydrogens last, machine-learned potential, ±0.004 eV)

## CCO[C@@H](N[C@@H]1CSCC[C@@H]1SC)c1cnoc1

conformer,shape,ΔE (eV)
1,C1-C2-O3-C4 -70°; C2-O3-C4-N5 106°; O3-C4-N5-C6 54°; C4-N5-C6-C7 -92°; C10-C11-S12-C13 165°; N5 on C6 axial; S12 on C11 equatorial,0.000
2,C1-C2-O3-C4 161°; C2-O3-C4-N5 -68°; O3-C4-N5-C6 -65°; C4-N5-C6-C7 -79°; C10-C11-S12-C13 82°; N5 on C6 axial; S12 on C11 equatorial,0.048
3,C1-C2-O3-C4 178°; C2-O3-C4-N5 154°; O3-C4-N5-C6 59°; C4-N5-C6-C7 -85°; C10-C11-S12-C13 131°; N5 on C6 equatorial; S12 on C11 axial,0.050
4,C1-C2-O3-C4 80°; C2-O3-C4-N5 113°; O3-C4-N5-C6 -64°; C4-N5-C6-C7 -154°; C10-C11-S12-C13 113°; N5 on C6 equatorial; S12 on C11 axial,0.061
5,C1-C2-O3-C4 -85°; C2-O3-C4-N5 158°; O3-C4-N5-C6 -59°; C4-N5-C6-C7 -62°; C10-C11-S12-C13 63°; N5 on C6 axial; S12 on C11 equatorial,0.132

## CCO[C@@H](N[C@H]1CSCC[C@@H]1SC)c1cnoc1

conformer,shape,ΔE (eV)
1,C1-C2-O3-C4 -180°; C2-O3-C4-N5 156°; O3-C4-N5-C6 -57°; C4-N5-C6-C7 94°; C10-C11-S12-C13 75°; N5 on C6 axial; S12 on C11 axial,0.000
2,C1-C2-O3-C4 84°; C2-O3-C4-N5 69°; O3-C4-N5-C6 68°; C4-N5-C6-C7 107°; C10-C11-S12-C13 169°; N5 on C6 axial; S12 on C11 axial,0.066
3,C1-C2-O3-C4 -174°; C2-O3-C4-N5 168°; O3-C4-N5-C6 -53°; C4-N5-C6-C7 -46°; C10-C11-S12-C13 114°; N5 on C6 equatorial; S12 on C11 equatorial,0.067
4,C1-C2-O3-C4 -83°; C2-O3-C4-N5 157°; O3-C4-N5-C6 -61°; C4-N5-C6-C7 124°; C10-C11-S12-C13 77°; N5 on C6 equatorial; S12 on C11 equatorial,0.152
5,C1-C2-O3-C4 109°; C2-O3-C4-N5 -62°; O3-C4-N5-C6 -160°; C4-N5-C6-C7 84°; C10-C11-S12-C13 77°; N5 on C6 axial; S12 on C11 axial,0.194

## CCO[C@@H](N[C@H]1CSCC[C@H]1SC)c1cnoc1

conformer,shape,ΔE (eV)
1,C1-C2-O3-C4 178°; C2-O3-C4-N5 150°; O3-C4-N5-C6 55°; C4-N5-C6-C7 96°; C10-C11-S12-C13 -66°; N5 on C6 axial; S12 on C11 equatorial,0.000
2,C1-C2-O3-C4 -173°; C2-O3-C4-N5 168°; O3-C4-N5-C6 -59°; C4-N5-C6-C7 178°; C10-C11-S12-C13 -73°; N5 on C6 axial; S12 on C11 equatorial,0.003
3,C1-C2-O3-C4 169°; C2-O3-C4-N5 -92°; O3-C4-N5-C6 58°; C4-N5-C6-C7 151°; C10-C11-S12-C13 -115°; N5 on C6 equatorial; S12 on C11 axial,0.014
4,C1-C2-O3-C4 177°; C2-O3-C4-N5 -53°; O3-C4-N5-C6 -94°; C4-N5-C6-C7 63°; C10-C11-S12-C13 32°; N5 on C6 axial; S12 on C11 equatorial,0.019
5,C1-C2-O3-C4 158°; C2-O3-C4-N5 -93°; O3-C4-N5-C6 38°; C4-N5-C6-C7 86°; C10-C11-S12-C13 178°; N5 on C6 axial; S12 on C11 equatorial,0.045

## CCO[C@@H](NC[C@@H]1CCCCS1)[Si](C)(C)[C@@H]1CCCOC1

conformer,shape,ΔE (eV)
1,C1-C2-O3-C4 -176°; C2-O3-C4-N5 113°; O3-C4-N5-C6 -59°; C4-N5-C6-C7 -77°; N5-C6-C7-C8 -65°,0.000
2,C1-C2-O3-C4 83°; C2-O3-C4-N5 103°; O3-C4-N5-C6 -61°; C4-N5-C6-C7 -175°; N5-C6-C7-C8 58°,0.035
3,C1-C2-O3-C4 175°; C2-O3-C4-N5 63°; O3-C4-N5-C6 71°; C4-N5-C6-C7 -173°; N5-C6-C7-C8 58°,0.106
4,C1-C2-O3-C4 83°; C2-O3-C4-N5 68°; O3-C4-N5-C6 -162°; C4-N5-C6-C7 -178°; N5-C6-C7-C8 -172°,0.126
5,C1-C2-O3-C4 84°; C2-O3-C4-N5 98°; O3-C4-N5-C6 -26°; C4-N5-C6-C7 170°; N5-C6-C7-C8 -171°; C6 on C7 equatorial; Si13 on C16 axial,0.133